**Effects of one substituent, computed (gas phase, 298.15 K, from a machine-learned potential, ±0.5 kcal/mol)**

Bond dissociation enthalpy

substituent: molecule, product, bond dissociation enthalpy (kcal/mol)
4-cyanophenyl: CC(C)(C)CC(N)(O)c1ccc(C#N)cc1, [CH2]C(C)(C)C + N#Cc1ccc([C](N)O)cc1, 68.4
carbamoyl: CC(C)(C)CC(N)(O)C(N)=O, [CH2]C(C)(C)C + N[C](O)C(N)=O, 73.4
mercapto: CC(C)(C)CC(N)(O)S, [CH2]C(C)(C)C + N[C](O)S, 79.3
methoxymethyl: COCC(N)(O)CC(C)(C)C, COC[C](N)O + [CH2]C(C)(C)C, 82.7
amino: CC(C)(C)CC(N)(N)O, [CH2]C(C)(C)C + N[C](N)O, 83.2
H: CC(C)(C)CC(N)O, [CH2]C(C)(C)C + N[CH]O, 84.9

substituent: molecule, product, bond dissociation enthalpy (kcal/mol)
benzyl: NC(CCc1ccccc1)Cc1ccccc1, NC([CH]c1ccccc1)CCc1ccccc1 + [H], 88.1
hydroxymethyl: NC(CCO)Cc1ccccc1, NC([CH]c1ccccc1)CCO + [H], 89.2
phenyl: NC(Cc1ccccc1)Cc1ccccc1, NC([CH]c1ccccc1)Cc1ccccc1 + [H], 89.5
aminomethyl: NCCC(N)Cc1ccccc1, NCCC(N)[CH]c1ccccc1 + [H], 89.7
bromo: NC(CBr)Cc1ccccc1, NC([CH]c1ccccc1)CBr + [H], 89.9
cyano: N#CCC(N)Cc1ccccc1, N#CCC(N)[CH]c1ccccc1 + [H], 90.1
acetyl: CC(=O)CC(N)Cc1ccccc1, CC(=O)CC(N)[CH]c1ccccc1 + [H], 90.2
H: CC(N)Cc1ccccc1, CC(N)[CH]c1ccccc1 + [H], 90.2
carboxy: NC(CC(=O)O)Cc1ccccc1, NC([CH]c1ccccc1)CC(=O)O + [H], 90.3
formyl: NC(CC=O)Cc1ccccc1, NC([CH]c1ccccc1)CC=O + [H], 90.3
acetamido: CC(=O)NCC(N)Cc1ccccc1, CC(=O)NCC(N)[CH]c1ccccc1 + [H], 91.0
methoxycarbonyl: COC(=O)CC(N)Cc1ccccc1, COC(=O)CC(N)[CH]c1ccccc1 + [H], 91.0

Deprotonation enthalpy

substituent: molecule, product, deprotonation enthalpy (kcal/mol)
trifluoromethyl: CS(=O)(=O)C(O)CC(F)(F)F, CS(=O)(=O)[C-](O)CC(F)(F)F, 360.2
4-(trifluoromethyl)phenyl: CS(=O)(=O)C(O)Cc1ccc(C(F)(F)F)cc1, CS(=O)(=O)[C-](O)Cc1ccc(C(F)(F)F)cc1, 361.8
acetyl: CC(=O)CC(O)S(C)(=O)=O, CC(=O)C[C-](O)S(C)(=O)=O, 365.4
propargyl: C#CCCC(O)S(C)(=O)=O, C#CCC[C-](O)S(C)(=O)=O, 367.0
tert-butyl: CC(C)(C)CC(O)S(C)(=O)=O, CC(C)(C)C[C-](O)S(C)(=O)=O, 368.3
propynyl: CC#CCC(O)S(C)(=O)=O, CC#CC[C-](O)S(C)(=O)=O, 369.3
H: CC(O)S(C)(=O)=O, C[C-](O)S(C)(=O)=O, 373.1